Bond lengths and angles, calculated (isolated molecules, atoms numbered as in the SMILES, hydrogens last):

C[P@]([C@H](N)NO)[C@]1(CN)c2c[nH]nc2[C@@H](O)[C@@]1(NN)[N+](=O)[O-]:

| bond | length (Å) |
| --- | --- |
| C1-P2 | 1.838 |
| P2-C3 | 1.877 |
| C3-N4 | 1.452 |
| C3-N5 | 1.469 |
| N5-O6 | 1.437 |
| P2-C7 | 1.911 |
| C7-C8 | 1.535 |
| C8-N9 | 1.465 |
| C7-C10 | 1.502 |
| C10:C11 | 1.376 |
| C11:N12 | 1.361 |
| N12:N13 | 1.350 |
| N13:C14 | 1.321 |
| C14-C15 | 1.494 |
| C15-O16 | 1.401 |
| C15-C17 | 1.569 |
| C17-N18 | 1.404 |
| N18-N19 | 1.417 |
| C17-N20 | 1.580 |
| N20=O21 | 1.218 |
| N20-O22 | 1.224 |
| C17-C7 | 1.584 |
| C14:C10 | 1.399 |

| angle | value (degrees) |
| --- | --- |
| C1-P2-C3 | 96.6 |
| C1-P2-C7 | 102.2 |
| C3-P2-C7 | 103.1 |
| P2-C3-N4 | 112.4 |
| P2-C3-N5 | 105.8 |
| N4-C3-N5 | 115.5 |
| C3-N5-O6 | 108.1 |
| P2-C7-C8 | 116.6 |
| P2-C7-C10 | 105.7 |
| P2-C7-C17 | 105.9 |
| C8-C7-C10 | 114.8 |
| C8-C7-C17 | 112.2 |
| C10-C7-C17 | 100.0 |
| C7-C8-N9 | 111.9 |

C=CC[P@](C)NCN1C[C@H](N)S[C@]1(Cl)C#N:

| bond | length (Å) |
| --- | --- |
| C1=C2 | 1.336 |
| C2-C3 | 1.492 |
| C3-P4 | 1.851 |
| P4-C5 | 1.841 |
| P4-N6 | 1.695 |
| N6-C7 | 1.439 |
| C7-N8 | 1.461 |
| N8-C9 | 1.449 |
| C9-C10 | 1.519 |
| C10-N11 | 1.432 |
| C10-S12 | 1.858 |
| S12-C13 | 1.827 |
| C13-Cl14 | 1.789 |
| C13-C15 | 1.481 |
| C15#N16 | 1.158 |
| C13-N8 | 1.432 |

| angle | value (degrees) |
| --- | --- |
| C1-C2-C3 | 123.7 |
| C2-C3-P4 | 114.4 |
| C3-P4-C5 | 99.3 |
| C3-P4-N6 | 100.0 |
| C5-P4-N6 | 103.3 |
| P4-N6-C7 | 122.0 |
| N6-C7-N8 | 115.5 |
| C7-N8-C9 | 115.4 |
| C7-N8-C13 | 118.1 |
| C9-N8-C13 | 108.8 |
| N8-C9-C10 | 106.9 |
| C9-C10-N11 | 111.4 |
| C9-C10-S12 | 103.3 |
| N11-C10-S12 | 115.6 |

C=CC[P@](C)NCN1C[C@H](N)S[C@@]1(Cl)C#N:

| bond | length (Å) |
| --- | --- |
| C1=C2 | 1.333 |
| C2-C3 | 1.492 |
| C3-P4 | 1.851 |
| P4-C5 | 1.835 |
| P4-N6 | 1.688 |
| N6-C7 | 1.431 |
| C7-N8 | 1.464 |
| N8-C9 | 1.449 |
| C9-C10 | 1.516 |
| C10-N11 | 1.429 |
| C10-S12 | 1.868 |
| S12-C13 | 1.807 |
| C13-Cl14 | 1.875 |
| C13-C15 | 1.464 |
| C15#N16 | 1.156 |
| C13-N8 | 1.409 |

| angle | value (degrees) |
| --- | --- |
| C1-C2-C3 | 124.4 |
| C2-C3-P4 | 112.5 |
| C3-P4-C5 | 97.0 |
| C3-P4-N6 | 100.6 |
| C5-P4-N6 | 103.0 |
| P4-N6-C7 | 123.3 |
| N6-C7-N8 | 111.1 |
| C7-N8-C9 | 115.7 |
| C7-N8-C13 | 116.6 |
| C9-N8-C13 | 109.4 |
| N8-C9-C10 | 106.4 |
| C9-C10-N11 | 111.7 |
| C9-C10-S12 | 103.3 |
| N11-C10-S12 | 115.4 |

C=CC[P@](C)NCN1C[C@@H](N)S[C@@]1(Cl)C#N:

| bond | length (Å) |
| --- | --- |
| C1=C2 | 1.333 |
| C2-C3 | 1.492 |
| C3-P4 | 1.851 |
| P4-C5 | 1.832 |
| P4-N6 | 1.695 |
| N6-C7 | 1.430 |
| C7-N8 | 1.473 |
| N8-C9 | 1.451 |
| C9-C10 | 1.516 |
| C10-N11 | 1.431 |
| C10-S12 | 1.859 |
| S12-C13 | 1.818 |
| C13-Cl14 | 1.794 |
| C13-C15 | 1.479 |
| C15#N16 | 1.158 |
| C13-N8 | 1.437 |

| angle | value (degrees) |
| --- | --- |
| C1-C2-C3 | 124.1 |
| C2-C3-P4 | 113.8 |
| C3-P4-C5 | 96.8 |
| C3-P4-N6 | 103.9 |
| C5-P4-N6 | 100.2 |
| P4-N6-C7 | 121.1 |
| N6-C7-N8 | 113.2 |
| C7-N8-C9 | 113.8 |
| C7-N8-C13 | 114.1 |
| C9-N8-C13 | 108.8 |
| N8-C9-C10 | 107.3 |
| C9-C10-N11 | 111.5 |
| C9-C10-S12 | 103.3 |
| N11-C10-S12 | 115.5 |

C#C[C@H]1CCCC[C@H]1N:

| bond | length (Å) |
| --- | --- |
| C1#C2 | 1.207 |
| C2-C3 | 1.466 |
| C3-C4 | 1.536 |
| C4-C5 | 1.524 |
| C5-C6 | 1.525 |
| C6-C7 | 1.526 |
| C7-C8 | 1.527 |
| C8-N9 | 1.457 |
| C8-C3 | 1.537 |

| angle | value (degrees) |
| --- | --- |
| C1-C2-C3 | 178.9 |
| C2-C3-C4 | 111.0 |
| C2-C3-C8 | 110.8 |
| C4-C3-C8 | 110.4 |
| C3-C4-C5 | 111.8 |
| C4-C5-C6 | 110.8 |
| C5-C6-C7 | 110.8 |
| C6-C7-C8 | 111.6 |
| C7-C8-N9 | 115.0 |
| C7-C8-C3 | 110.8 |
| N9-C8-C3 | 109.2 |

C#C[C@H]1CCCC[C@@H]1N:

| bond | length (Å) |
| --- | --- |
| C1#C2 | 1.207 |
| C2-C3 | 1.463 |
| C3-C4 | 1.533 |
| C4-C5 | 1.523 |
| C5-C6 | 1.524 |
| C6-C7 | 1.523 |
| C7-C8 | 1.521 |
| C8-N9 | 1.458 |
| C8-C3 | 1.534 |

| angle | value (degrees) |
| --- | --- |
| C1-C2-C3 | 178.2 |
| C2-C3-C4 | 110.9 |
| C2-C3-C8 | 110.6 |
| C4-C3-C8 | 110.9 |
| C3-C4-C5 | 111.1 |
| C4-C5-C6 | 110.9 |
| C5-C6-C7 | 110.5 |
| C6-C7-C8 | 111.8 |
| C7-C8-N9 | 109.4 |
| C7-C8-C3 | 110.0 |
| N9-C8-C3 | 109.2 |